Calculated conformers (gas phase, atoms numbered as in the SMILES, hydrogens last, machine-learned potential, ±0.4 kJ/mol)

O=C(CCl)/N=C/Oc1ccccc1

conformer: shape | ΔE (kJ/mol)
1: O1-C2-C3-Cl4 126°; O1-C2-N5-C6 -45°; N5-C6-O7-C8 -2°; C6-O7-C8-C9 -105° | 0.00
2: O1-C2-C3-Cl4 -123°; O1-C2-N5-C6 46°; N5-C6-O7-C8 2°; C6-O7-C8-C9 -94° | 0.10
3: O1-C2-C3-Cl4 124°; O1-C2-N5-C6 -46°; N5-C6-O7-C8 -3°; C6-O7-C8-C9 -81° | 0.18
4: O1-C2-C3-Cl4 -4°; O1-C2-N5-C6 33°; N5-C6-O7-C8 3°; C6-O7-C8-C9 80° | 1.36
5: O1-C2-C3-Cl4 118°; O1-C2-N5-C6 -46°; N5-C6-O7-C8 168°; C6-O7-C8-C9 137° | 6.78

O=C(CCl)/N=C\Oc1ccccc1

1: O1-C2-C3-Cl4 138°; O1-C2-N5-C6 -88°; N5-C6-O7-C8 -164°; C6-O7-C8-C9 48° | 0.00
2: O1-C2-C3-Cl4 143°; O1-C2-N5-C6 -89°; N5-C6-O7-C8 -167°; C6-O7-C8-C9 45° | 0.06
3: O1-C2-C3-Cl4 -173°; O1-C2-N5-C6 79°; N5-C6-O7-C8 4°; C6-O7-C8-C9 -99° | 0.85
4: O1-C2-C3-Cl4 -140°; O1-C2-N5-C6 85°; N5-C6-O7-C8 -176°; C6-O7-C8-C9 54° | 1.19

O=CSc1ncc([C@H](O)c2ccoc2)o1

1: O1-C2-S3-C4 178°; C2-S3-C4-N5 -22°; C6-C7-C8-O9 114°; C7-C8-O9-H19 58°; C7-C8-C10-C11 -64° | 0.00
2: O1-C2-S3-C4 179°; C2-S3-C4-N5 2°; C6-C7-C8-O9 110°; C7-C8-O9-H19 59°; C7-C8-C10-C11 -61° | 0.60
3: O1-C2-S3-C4 -177°; C2-S3-C4-N5 25°; C6-C7-C8-O9 -119°; C7-C8-O9-H19 -73°; C7-C8-C10-C11 178° | 0.69
4: O1-C2-S3-C4 179°; C2-S3-C4-N5 -9°; C6-C7-C8-O9 8°; C7-C8-O9-H19 -163°; C7-C8-C10-C11 56° | 1.26
5: O1-C2-S3-C4 178°; C2-S3-C4-N5 -25°; C6-C7-C8-O9 -116°; C7-C8-O9-H19 -82°; C7-C8-C10-C11 53° | 4.62

CC(=O)CSCCO

1: C1-C2-C4-S5 -87°; C2-C4-S5-C6 -56°; C4-S5-C6-C7 -67°; S5-C6-C7-O8 64°; C6-C7-O8-H18 40°; hydrogen bond O8-H···O3 2.02 Å | 0.00
2: C1-C2-C4-S5 -83°; C2-C4-S5-C6 -65°; C4-S5-C6-C7 -70°; S5-C6-C7-O8 -58°; C6-C7-O8-H18 50° | 3.36
3: C1-C2-C4-S5 79°; C2-C4-S5-C6 61°; C4-S5-C6-C7 -107°; S5-C6-C7-O8 62°; C6-C7-O8-H18 56°; hydrogen bond O8-H···O3 2.22 Å | 7.31
4: C1-C2-C4-S5 83°; C2-C4-S5-C6 58°; C4-S5-C6-C7 68°; S5-C6-C7-O8 180°; C6-C7-O8-H18 73° | 9.21

CS[C@H](N)C(=O)OCCc1ccccc1

1: C1-S2-C3-N4 63°; S2-C3-N4-H20 40°; S2-C3-C5-O6 94°; C3-C5-O7-C8 175°; C5-O7-C8-C9 -111° | 0.00
2: C1-S2-C3-N4 56°; S2-C3-N4-H20 -76°; S2-C3-C5-O6 88°; C3-C5-O7-C8 176°; C5-O7-C8-C9 -85° | 2.86
3: C1-S2-C3-N4 -174°; S2-C3-N4-H20 55°; S2-C3-C5-O6 -92°; C3-C5-O7-C8 -177°; C5-O7-C8-C9 110° | 7.16
4: C1-S2-C3-N4 -158°; S2-C3-N4-H20 -78°; S2-C3-C5-O6 96°; C3-C5-O7-C8 -179°; C5-O7-C8-C9 75° | 8.92
5: C1-S2-C3-N4 58°; S2-C3-N4-H20 43°; S2-C3-C5-O6 93°; C3-C5-O7-C8 172°; C5-O7-C8-C9 -79° | 10.14

CC(=O)OC(=O)CCC#N

1: C1-C2-O4-C5 45°; C2-O4-C5-O6 10°; O4-C5-C7-C8 164°; C5-C7-C8-C9 -68° | 0.00
2: C1-C2-O4-C5 -175°; C2-O4-C5-O6 -125°; O4-C5-C7-C8 -132°; C5-C7-C8-C9 -175° | 0.27
3: C1-C2-O4-C5 -41°; C2-O4-C5-O6 -9°; O4-C5-C7-C8 179°; C5-C7-C8-C9 -180° | 0.28
4: C1-C2-O4-C5 -171°; C2-O4-C5-O6 -150°; O4-C5-C7-C8 161°; C5-C7-C8-C9 180° | 0.36
5: C1-C2-O4-C5 171°; C2-O4-C5-O6 148°; O4-C5-C7-C8 -153°; C5-C7-C8-C9 70° | 0.76